**Conformers (computed, gas phase, atoms numbered as in the SMILES, hydrogens last, ±0.4 kJ/mol)**

C#C[C@@H]1SCC[C@@H]1C(=O)[C@@H]([C@H]1CNCSC1)N(C)C

conformer: shape, ΔE (kJ/mol)
1: C6-C7-C8-O9 0°; C7-C8-C10-C11 -165°; C8-C10-C11-C12 -81°; C8-C10-N17-C18 -79°; C10 on C11 equatorial, 0.0
2: C6-C7-C8-O9 -22°; C7-C8-C10-C11 162°; C8-C10-C11-C12 -56°; C8-C10-N17-C18 105°; C10 on C11 equatorial, 15.6
3: C6-C7-C8-O9 -77°; C7-C8-C10-C11 82°; C8-C10-C11-C12 80°; C8-C10-N17-C18 -180°; C10 on C11 equatorial, 18.1
4: C6-C7-C8-O9 -67°; C7-C8-C10-C11 -112°; C8-C10-C11-C12 -65°; C8-C10-N17-C18 -165°; C10 on C11 equatorial, 18.2
5: C6-C7-C8-O9 -3°; C7-C8-C10-C11 144°; C8-C10-C11-C12 172°; C8-C10-N17-C18 -58°, 22.5

C#C[C@@H]1SCC[C@@H]1C(=O)[C@H]([C@H]1CNCSC1)N(C)C

1: C6-C7-C8-O9 -15°; C7-C8-C10-C11 -151°; C8-C10-C11-C12 63°; C8-C10-N17-C18 78°; C10 on C11 equatorial, 0.0
2: C6-C7-C8-O9 161°; C7-C8-C10-C11 -149°; C8-C10-C11-C12 149°; C8-C10-N17-C18 -163°; C10 on C11 equatorial, 15.7
3: C6-C7-C8-O9 -166°; C7-C8-C10-C11 -164°; C8-C10-C11-C12 60°; C8-C10-N17-C18 -146°, 17.4
4: C6-C7-C8-O9 -25°; C7-C8-C10-C11 -160°; C8-C10-C11-C12 58°; C8-C10-N17-C18 -143°, 17.4
5: C6-C7-C8-O9 -174°; C7-C8-C10-C11 -161°; C8-C10-C11-C12 60°; C8-C10-N17-C18 -145°, 20.0

CC(C)[C@@H]1C[C@@H](Cl)CO1

1: C1-C2-C4-C5 -61°, 0.0
2: C1-C2-C4-C5 -61°, 0.2
3: C1-C2-C4-C5 -66°, 2.7
4: C1-C2-C4-C5 -179°, 3.0

CN[C@@]1(F)[C@@H](/C=N\[C@@H]2CCCCN2)SCCC[C@H]1Sc1conn1

1: C1-N2-C3-F4 -60°; C3-C5-C6-N7 -157°; C6-N7-C8-C9 -116°; C17-C18-S19-C20 75°; C18-S19-C20-C21 103°; N7 on C8 axial, 0.0
2: C1-N2-C3-F4 22°; C3-C5-C6-N7 -145°; C6-N7-C8-C9 -163°; C17-C18-S19-C20 -151°; C18-S19-C20-C21 -126°; N7 on C8 equatorial, 5.5
3: C1-N2-C3-F4 56°; C3-C5-C6-N7 -113°; C6-N7-C8-C9 -166°; C17-C18-S19-C20 -77°; C18-S19-C20-C21 -107°; hydrogen bond N2-H···N13 2.14 Å, 8.1
4: C1-N2-C3-F4 57°; C3-C5-C6-N7 -144°; C6-N7-C8-C9 -141°; C17-C18-S19-C20 -72°; C18-S19-C20-C21 -7°; N7 on C8 axial, 11.2
5: C1-N2-C3-F4 179°; C3-C5-C6-N7 -105°; C6-N7-C8-C9 -85°; C17-C18-S19-C20 -66°; C18-S19-C20-C21 129°; N7 on C8 axial, 20.6

CN[C@]1(F)[C@@H](Sc2conn2)CCCS[C@@H]1/C=N/[C@@H]1CCCCN1

1: C1-N2-C3-F4 52°; C3-C5-S6-C7 -100°; C5-S6-C7-C8 112°; S15-C16-C17-N18 -119°; C17-N18-C19-C20 -111°; N18 on C19 axial; hydrogen bond N2-H···N18 1.90 Å, 0.0
2: C1-N2-C3-F4 58°; C3-C5-S6-C7 -71°; C5-S6-C7-C8 -81°; S15-C16-C17-N18 -95°; C17-N18-C19-C20 105°; N18 on C19 equatorial; hydrogen bond N2-H···N18 2.02 Å, 3.1
3: C1-N2-C3-F4 58°; C3-C5-S6-C7 -169°; C5-S6-C7-C8 -128°; S15-C16-C17-N18 -90°; C17-N18-C19-C20 107°; N18 on C19 equatorial; hydrogen bond N2-H···N18 2.02 Å, 3.4
4: C1-N2-C3-F4 54°; C3-C5-S6-C7 -100°; C5-S6-C7-C8 104°; S15-C16-C17-N18 119°; C17-N18-C19-C20 -118°; N18 on C19 axial, 9.1
5: C1-N2-C3-F4 59°; C3-C5-S6-C7 -160°; C5-S6-C7-C8 106°; S15-C16-C17-N18 119°; C17-N18-C19-C20 -120°; N18 on C19 equatorial, 20.1

C[S@@](=O)[C@@H](C=O)CC#N

1: C1-S2-C4-C5 170°; S2-C4-C5-O6 131°; S2-C4-C7-C8 93°, 0.0
2: C1-S2-C4-C5 78°; S2-C4-C5-O6 -86°; S2-C4-C7-C8 -69°, 3.5
3: C1-S2-C4-C5 -60°; S2-C4-C5-O6 108°; S2-C4-C7-C8 157°, 4.8
4: C1-S2-C4-C5 -44°; S2-C4-C5-O6 132°; S2-C4-C7-C8 -62°, 5.4
5: C1-S2-C4-C5 163°; S2-C4-C5-O6 -103°; S2-C4-C7-C8 90°, 8.5